# Calculated reaction enthalpies from bond strengths (gas phase, 298.15 K, bond dissociation enthalpies in kcal/mol, machine-learned potential, ±0.5 kcal/mol)

CSC=NOC(=O)CCc1ccccc1 + [H][H] -> C=NOC(=O)CCc1ccccc1 + CS
Broken: C-S in CSC=NOC(=O)CCc1ccccc1 82.5, H-H in [H][H] 104.1
Formed: C-H in C=NOC(=O)CCc1ccccc1 104.6, S-H in CS 86.1
ΔH = 186.6 - 190.7 = -4.1 kcal/mol

CSC=NOC(C)=O + F -> CSC=NOC(=O)CF + [H][H]
Broken: C-H in CSC=NOC(C)=O 98.5, F-H in F 136.3
Formed: C-F in CSC=NOC(=O)CF 104.0, H-H in [H][H] 104.1
ΔH = 234.8 - 208.1 = 26.7 kcal/mol